Tautomers (computed, gas phase, 298.15 K, machine-learned potential, ±0.4 kcal/mol):

tautomer A	tautomer B	ΔH (A to B) (kcal/mol)	ΔG (A to B) (kcal/mol)	B at equilibrium (%)
CSCC=CO	CSCCC=O	-5.3	-6.1	>99
CSCC=C[N+](=O)[O-]	CSCC=C=[N+]([O-])O	37.6	36.9	<1
N#CC=CC[N+](=O)[O-]	N#CC=CC=[N+]([O-])O	4.2	4.5	<1
N#CCC=CCC(N)=O	N#CCC=CCC(=N)O	12.1	11.5	<1
N#CCC=CCC(N)=O	N#CCC=CC=C(N)O	17.5	16.8	<1
N#CCC=C[N+](=O)[O-]	N#CCC=C=[N+]([O-])O	38.7	37.9	<1
NC(=O)C=CC[SiH3]	N=C(O)C=CC[SiH3]	10.8	12.1	<1